Conformers (computed, isolated molecules, atoms numbered as in the SMILES, hydrogens last, ±0.1 kcal/mol)

Brc1cc[nH]c1CS[C@H]1CCc2oncc21:

{"conformer": "1", "shape": "N5-C6-C7-S8 48°; C6-C7-S8-C9 70°; C7-S8-C9-C10 -72°", "relative_energy_kcal_per_mol": 0.00}
{"conformer": "2", "shape": "N5-C6-C7-S8 42°; C6-C7-S8-C9 71°; C7-S8-C9-C10 166°", "relative_energy_kcal_per_mol": 0.53}
{"conformer": "3", "shape": "N5-C6-C7-S8 57°; C6-C7-S8-C9 57°; C7-S8-C9-C10 73°", "relative_energy_kcal_per_mol": 0.99}
{"conformer": "4", "shape": "N5-C6-C7-S8 -65°; C6-C7-S8-C9 -61°; C7-S8-C9-C10 85°", "relative_energy_kcal_per_mol": 1.08}
{"conformer": "5", "shape": "N5-C6-C7-S8 -109°; C6-C7-S8-C9 57°; C7-S8-C9-C10 -80°", "relative_energy_kcal_per_mol": 1.74}

C#CC[C@H]1C=CCC[C@@H]1C(F)F:

{"conformer": "1", "shape": "C2-C3-C4-C5 -68°; C8-C9-C10-F11 56°", "relative_energy_kcal_per_mol": 0.00}
{"conformer": "2", "shape": "C2-C3-C4-C5 58°; C8-C9-C10-F11 54°", "relative_energy_kcal_per_mol": 0.21}
{"conformer": "3", "shape": "C2-C3-C4-C5 63°; C8-C9-C10-F11 178°", "relative_energy_kcal_per_mol": 0.63}
{"conformer": "4", "shape": "C2-C3-C4-C5 -68°; C8-C9-C10-F11 169°", "relative_energy_kcal_per_mol": 1.90}
{"conformer": "5", "shape": "C2-C3-C4-C5 149°; C8-C9-C10-F11 159°", "relative_energy_kcal_per_mol": 3.20}

C#CCC/C=C\CCO:

{"conformer": "1", "shape": "C2-C3-C4-C5 -60°; C3-C4-C5-C6 133°; C5-C6-C7-C8 -99°; C6-C7-C8-O9 70°; C7-C8-O9-H21 -57°", "relative_energy_kcal_per_mol": 0.00}
{"conformer": "2", "shape": "C2-C3-C4-C5 -59°; C3-C4-C5-C6 -116°; C5-C6-C7-C8 103°; C6-C7-C8-O9 -61°; C7-C8-O9-H21 56°", "relative_energy_kcal_per_mol": 1.13}
{"conformer": "3", "shape": "C2-C3-C4-C5 61°; C3-C4-C5-C6 107°; C5-C6-C7-C8 101°; C6-C7-C8-O9 -62°; C7-C8-O9-H21 54°", "relative_energy_kcal_per_mol": 1.36}
{"conformer": "4", "shape": "C2-C3-C4-C5 -63°; C3-C4-C5-C6 121°; C5-C6-C7-C8 -77°; C6-C7-C8-O9 -50°; C7-C8-O9-H21 72°", "relative_energy_kcal_per_mol": 1.66}
{"conformer": "5", "shape": "C2-C3-C4-C5 -68°; C3-C4-C5-C6 113°; C5-C6-C7-C8 -116°; C6-C7-C8-O9 -179°; C7-C8-O9-H21 63°", "relative_energy_kcal_per_mol": 2.64}

CS/C=C\N(C)Cc1ccc(Cl)cc1:

{"conformer": "1", "shape": "C1-S2-C3-C4 116°; C3-C4-N5-C6 -173°; C4-N5-C7-C8 -66°; N5-C7-C8-C9 -15°", "relative_energy_kcal_per_mol": 0.00}
{"conformer": "2", "shape": "C1-S2-C3-C4 130°; C3-C4-N5-C6 -161°; C4-N5-C7-C8 -88°; N5-C7-C8-C9 -142°", "relative_energy_kcal_per_mol": 0.03}
{"conformer": "3", "shape": "C1-S2-C3-C4 -113°; C3-C4-N5-C6 -174°; C4-N5-C7-C8 71°; N5-C7-C8-C9 20°", "relative_energy_kcal_per_mol": 0.29}
{"conformer": "4", "shape": "C1-S2-C3-C4 -53°; C3-C4-N5-C6 177°; C4-N5-C7-C8 -71°; N5-C7-C8-C9 -92°", "relative_energy_kcal_per_mol": 0.34}
{"conformer": "5", "shape": "C1-S2-C3-C4 -84°; C3-C4-N5-C6 -3°; C4-N5-C7-C8 -89°; N5-C7-C8-C9 -113°", "relative_energy_kcal_per_mol": 1.08}

Nc1ccc(/C=C/C=C\Oc2ccccc2)cc1:

{"conformer": "1", "shape": "H19-N1-C2-C3 27°; C4-C5-C6-C7 0°; C6-C7-C8-C9 179°; C8-C9-O10-C11 152°; C9-O10-C11-C12 154°", "relative_energy_kcal_per_mol": 0.00}
{"conformer": "2", "shape": "H19-N1-C2-C3 -27°; C4-C5-C6-C7 -4°; C6-C7-C8-C9 179°; C8-C9-O10-C11 152°; C9-O10-C11-C12 -28°", "relative_energy_kcal_per_mol": 0.01}
{"conformer": "3", "shape": "H19-N1-C2-C3 27°; C4-C5-C6-C7 -5°; C6-C7-C8-C9 -179°; C8-C9-O10-C11 -150°; C9-O10-C11-C12 -153°", "relative_energy_kcal_per_mol": 0.02}
{"conformer": "4", "shape": "H19-N1-C2-C3 156°; C4-C5-C6-C7 -7°; C6-C7-C8-C9 177°; C8-C9-O10-C11 153°; C9-O10-C11-C12 151°", "relative_energy_kcal_per_mol": 0.05}

Nc1ccc(/C=C\C=C\Oc2ccccc2)cc1:

{"conformer": "1", "shape": "H19-N1-C2-C3 27°; C4-C5-C6-C7 -143°; C6-C7-C8-C9 -176°; C8-C9-O10-C11 -154°; C9-O10-C11-C12 28°", "relative_energy_kcal_per_mol": 0.00}
{"conformer": "2", "shape": "H19-N1-C2-C3 -155°; C4-C5-C6-C7 -37°; C6-C7-C8-C9 175°; C8-C9-O10-C11 1°; C9-O10-C11-C12 93°", "relative_energy_kcal_per_mol": 0.19}
{"conformer": "3", "shape": "H19-N1-C2-C3 -28°; C4-C5-C6-C7 37°; C6-C7-C8-C9 -175°; C8-C9-O10-C11 0°; C9-O10-C11-C12 -92°", "relative_energy_kcal_per_mol": 0.24}
{"conformer": "4", "shape": "H19-N1-C2-C3 -27°; C4-C5-C6-C7 146°; C6-C7-C8-C9 172°; C8-C9-O10-C11 6°; C9-O10-C11-C12 77°", "relative_energy_kcal_per_mol": 0.25}